Electron affinities of radicals, computed (gas phase, 298.15 K, ±0.5 kcal/mol)

radical: anion, electron affinity (kcal/mol)
[C]#Cc1cccc(NCOC)c1: [C-]#Cc1cccc(NCOC)c1, 72.4
C#Cc1cccc([N]COC)c1: C#Cc1cccc([N-]COC)c1, 48.1
[C]#Cc1cccc(NCS)c1: [C-]#Cc1cccc(NCS)c1, 75.0
C#Cc1cccc([N]CS)c1: C#Cc1cccc([N-]CS)c1, 51.3
C#Cc1cccc(NC[S])c1: C#Cc1cccc(NC[S-])c1, 59.3
[C]#Cc1cccc(NCSC)c1: [C-]#Cc1cccc(NCSC)c1, 72.9
C#Cc1cccc([N]CSC)c1: C#Cc1cccc([N-]CSC)c1, 50.3
[C]#Cc1cccc(NC[N+](=O)[O-])c1: [C-]#Cc1cccc(NC[N+](=O)[O-])c1, 77.8
C#Cc1cccc([N]C[N+](=O)[O-])c1: C#Cc1cccc([N-]C[N+](=O)[O-])c1, 61.7